Reaction enthalpies from bond strengths, computed (isolated molecules, 298.15 K, bond dissociation enthalpies in kcal/mol, ±0.5 kcal/mol)

CP(C)C1CCC1 + O -> CO + CPC1CCC1
Broken: C-P in CP(C)C1CCC1 74.1, O-H in O 118.6
Formed: C-O in CO 91.8, P-H in CPC1CCC1 79.9
ΔH = 192.7 - 171.7 = 21.0 kcal/mol